Reaction enthalpies from bond strengths (computed, gas phase, 298.15 K, bond dissociation enthalpies in kcal/mol, ±0.6 kcal/mol):

O=CCC(=O)c1ccc(F)cc1 + hydrogen bromide, Br → O=C(CBr)c1ccc(F)cc1 + formaldehyde, C=O
Broken: C-C in O=CCC(=O)c1ccc(F)cc1 76.6, Br-H in hydrogen bromide, Br 87.2
Formed: C-Br in O=C(CBr)c1ccc(F)cc1 62.6, C-H in formaldehyde, C=O 88.1
ΔH = 163.8 - 150.7 = 13.1 kcal/mol

FC(F)(F)c1nc(Br)cs1 + ammonia, N → Nc1nc(Br)cs1 + fluoroform, FC(F)F
Broken: C-C in FC(F)(F)c1nc(Br)cs1 104.7, N-H in ammonia, N 107.2
Formed: C-N in Nc1nc(Br)cs1 106.9, C-H in fluoroform, FC(F)F 106.6
ΔH = 211.9 - 213.5 = -1.6 kcal/mol

CC(=O)c1cc([N+](=O)[O-])n[nH]1 + hydrogen chloride, Cl → O=C(CCl)c1cc([N+](=O)[O-])n[nH]1 + hydrogen, [H][H]
Broken: C-H in CC(=O)c1cc([N+](=O)[O-])n[nH]1 96.2, Cl-H in hydrogen chloride, Cl 103.0
Formed: C-Cl in O=C(CCl)c1cc([N+](=O)[O-])n[nH]1 73.8, H-H in hydrogen, [H][H] 104.1
ΔH = 199.2 - 177.9 = 21.3 kcal/mol

COC(=O)CC(N)CC(C)=O + hydrogen peroxide, OO → COC(=O)O + CC(=O)CC(N)CO
Broken: C-C in COC(=O)CC(N)CC(C)=O 94.5, O-O in hydrogen peroxide, OO 50.1
Formed: C-O in COC(=O)O 111.9, C-O in CC(=O)CC(N)CO 96.7
ΔH = 144.6 - 208.6 = -64.0 kcal/mol